Calculated proton affinities of CC(=O)CS(=O)(=O)O (gas phase, 298.15 K, machine-learned potential, ±0.5 kcal/mol)

ion formed: atom, proton affinity (kcal/mol)
- CC(=[OH+])CS(=O)(=O)O: O, 182.0